Enthalpies of isomers, calculated (gas phase, 298.15 K):

**C10H19NO2 (±1 kJ/mol)**

isomer                               enthalpy above the lowest of these (kJ/mol)
C[C@@H]1CCC[C@H]([C@H](CO)NC=O)C1    0
C[C@@H]1CCC[C@H]([C@@H](CO)NC=O)C1   0
C[C@@H]1CCC[C@@H]([C@H](CO)NC=O)C1   14
C[C@@H]1CCC[C@@H]([C@@H](CO)NC=O)C1  14

**C7H11NO3 (±0.9 kJ/mol)**

isomer                enthalpy above the lowest of these (kJ/mol)
CC(=O)NCC(=O)/C=C/CO  0
CC(=O)NCC(=O)/C=C\CO  5

**C8H15NO (±1.9 kJ/mol)**

isomer                     enthalpy above the lowest of these (kJ/mol)
CC(=O)N1C[C@@H]1C(C)(C)C   0
N[C@@H]1CCC[C@H](C2CC2)O1  20
C=C[C@@H](N)OC/C=C/CC      98
O/N=C/C1CCCCCC1            99